Distorted molecules, calculated positions (Å) and forces (eV/Å, ±0.009). Atoms in the order of the SMILES, hydrogens last

## CC#CCCC(=O)O

Energy above the relaxed shape: 0.228 eV

atom x y z Fx Fy Fz
C1 -0.875 -2.450 -2.544 -0.328 4.789 -2.923
C2 -0.425 -1.256 -1.767 -0.193 -1.005 -0.102
C3 -0.047 -0.324 -1.102 0.013 0.047 0.013
C4 0.403 0.791 -0.269 -0.011 0.013 -0.026
C5 0.129 0.531 1.208 -0.018 -0.020 -0.043
C6 0.600 1.665 2.072 -0.021 -0.015 0.025
O7 1.139 2.668 1.685 0.024 0.041 -0.020
O8 0.345 1.435 3.376 -0.014 -0.035 -0.007
H9 -0.262 -2.474 -3.478 -0.369 -0.328 0.785
H10 -0.826 -3.309 -2.033 0.187 -3.030 1.841
H11 -1.911 -2.227 -2.905 0.698 -0.494 0.434
H12 1.469 0.960 -0.417 0.002 0.000 0.001
H13 -0.097 1.709 -0.575 0.001 0.014 0.003
H14 0.624 -0.380 1.544 0.004 -0.005 0.003
H15 -0.936 0.383 1.389 0.014 0.004 0.002
H16 0.676 2.203 3.856 0.011 0.023 0.014

## CC(C)/C=C/C(=O)CC(F)(F)F

Energy above the relaxed shape: 8.512 eV

atom x y z Fx Fy Fz
C1 0.170 0.175 -2.646 6.743 0.458 9.165
C2 -0.777 -0.336 -1.523 -3.704 -1.667 -11.393
C3 -2.040 0.500 -1.987 -3.519 -7.202 2.307
C4 -0.415 -0.154 -0.256 0.299 -9.606 3.352
C5 -0.260 -1.265 0.543 3.273 18.559 5.261
C6 0.219 -1.199 1.942 0.052 1.812 -0.273
O7 0.330 -2.225 2.585 0.173 0.877 0.103
C8 0.575 0.281 2.508 2.407 -5.047 3.530
C9 2.132 0.641 2.336 -6.847 -1.035 13.041
F10 2.873 -0.368 2.896 0.393 2.248 -1.951
F11 2.044 0.942 1.224 4.412 2.477 -12.533
F12 2.286 1.945 3.073 0.910 -3.003 -0.990
H13 0.483 1.265 -2.223 -0.612 -2.200 -1.991
H14 1.241 -0.513 -2.442 -2.428 2.039 -0.636
H15 0.016 -0.011 -3.587 -1.790 -0.355 -5.092
H16 -1.052 -1.423 -1.893 0.647 1.751 1.459
H17 -2.784 0.065 -1.161 0.634 1.581 -1.766
H18 -1.916 1.455 -1.870 0.727 5.468 0.811
H19 -2.557 0.301 -2.970 1.248 -0.211 0.880
H20 -0.232 0.693 0.065 1.743 8.105 3.172
H21 -0.397 -2.063 0.332 -3.258 -17.176 -5.523
H22 -0.049 1.038 2.308 -1.780 2.881 -2.330
H23 0.317 0.233 3.537 0.279 -0.751 1.397

## O=C[C@H](Br)/C=C/B(O)O

Energy above the relaxed shape: 1.051 eV

atom x y z Fx Fy Fz
O1 1.438 -3.332 -0.149 -2.368 0.956 1.131
C2 0.508 -2.724 0.406 4.829 0.600 -1.464
C3 0.729 -1.313 0.911 4.927 -1.037 0.718
Br4 0.498 -1.495 2.861 -0.164 0.075 0.006
C5 -0.072 -0.296 0.384 -0.759 1.875 -1.022
C6 0.331 0.824 -0.234 -0.150 -0.869 0.752
B7 -0.645 1.819 -0.802 -4.269 -0.307 -1.250
O8 -0.314 2.896 -1.540 0.916 0.912 -0.018
O9 -2.096 1.490 -0.779 1.343 2.873 -0.643
H10 -0.430 -3.087 0.602 -2.521 -1.477 0.252
H11 1.851 -1.011 0.778 -1.919 -0.959 0.274
H12 -1.086 -0.495 0.467 -2.097 0.060 0.056
H13 1.365 1.010 -0.366 1.090 0.016 0.086
H14 0.629 3.144 -1.577 -0.875 -0.400 0.117
H15 -2.672 2.275 -1.143 2.016 -2.322 1.007

## CC/C=C\[C@H]1C[C@H]1C(=O)OC

Energy above the relaxed shape: 0.296 eV

atom x y z Fx Fy Fz
C1 0.914 1.722 3.571 -1.461 -0.083 0.074
C2 0.113 1.668 2.270 0.340 -0.002 0.151
C3 -0.293 0.288 1.902 0.833 0.418 -0.087
C4 0.122 -0.420 0.864 0.377 0.459 -1.362
C5 0.982 0.051 -0.246 0.306 0.970 0.225
C6 1.830 -0.892 -1.027 0.658 -0.916 0.317
C7 0.690 -0.251 -1.743 0.092 -0.912 1.505
C8 -0.472 -1.061 -2.061 -1.199 -2.353 1.087
O9 -0.780 -2.150 -1.551 0.836 1.697 -0.672
O10 -1.249 -0.474 -2.955 -1.128 0.156 -0.592
C11 -2.469 -1.220 -3.276 1.033 0.070 -0.506
H12 1.792 1.149 3.535 1.368 -0.624 -0.393
H13 1.142 2.731 3.856 0.131 0.472 0.140
H14 0.337 1.254 4.360 -0.259 0.134 0.283
H15 0.691 2.116 1.481 0.216 0.216 -0.375
H16 -0.773 2.272 2.377 -0.401 0.329 0.119
H17 -0.881 -0.228 2.605 -0.855 -0.507 0.872
H18 -0.230 -1.400 0.704 -0.447 -1.110 0.157
H19 1.390 1.065 -0.106 -0.172 -0.664 -0.224
H20 2.839 -0.583 -1.294 -0.304 -0.045 0.029
H21 1.731 -1.971 -0.788 -0.066 0.914 -0.253
H22 0.880 0.536 -2.393 0.293 1.188 -1.010
H23 -3.087 -1.360 -2.402 0.079 -0.065 0.194
H24 -2.984 -0.615 -4.019 0.134 -0.041 0.084
H25 -2.148 -2.181 -3.702 -0.405 0.300 0.239

## CS(=O)(=O)[C@H]1C[C@@H]2CCC[C@H]1C2

Energy above the relaxed shape: 4.183 eV

atom x y z Fx Fy Fz
C1 -0.639 2.192 2.478 -0.401 6.499 0.263
S2 0.605 1.190 2.053 4.860 -4.856 -0.913
O3 1.838 1.873 1.538 -3.491 -0.607 0.855
O4 0.855 0.240 3.140 -0.372 1.276 -0.159
C5 -0.123 0.059 0.828 1.935 3.367 -4.872
C6 -0.479 0.966 -0.628 3.878 -0.727 3.924
C7 0.321 0.190 -1.679 -0.701 7.838 -1.618
C8 -0.533 -0.749 -2.234 -2.099 -4.813 -0.755
C9 -1.039 -1.706 -1.078 0.336 -3.046 -4.408
C10 0.094 -2.255 -0.265 -0.304 5.965 0.823
C11 0.877 -0.983 0.213 -1.548 -0.072 2.606
C12 1.450 -0.283 -0.977 4.296 -3.181 0.366
H13 -0.675 3.067 1.595 -0.613 -2.415 2.334
H14 -1.530 1.910 3.026 -0.452 -1.039 -1.149
H15 -0.226 2.775 3.366 0.306 -0.349 -1.140
H16 -1.016 -0.230 1.204 -2.490 -1.390 1.528
H17 -1.461 1.177 -0.682 -3.638 -0.207 -0.897
H18 -0.098 1.921 -0.299 0.889 0.495 -0.756
H19 0.612 0.985 -2.495 -0.235 -1.352 1.247
H20 0.014 -1.311 -2.978 0.205 -0.677 -0.193
H21 -1.371 -0.377 -2.783 -0.630 0.652 -0.050
H22 -1.462 -2.642 -1.584 0.019 1.297 0.380
H23 -1.862 -1.244 -0.616 -0.640 0.454 1.295
H24 -0.234 -2.728 0.546 -1.561 -2.079 3.342
H25 0.818 -2.816 -0.667 2.067 -2.277 -2.473
H26 1.468 -1.099 1.119 1.130 -0.939 -0.613
H27 2.084 0.487 -0.589 0.475 0.660 -0.260
H28 2.108 -1.034 -1.626 -1.217 1.523 1.291

## FC(F)/C=C/C=C\[SiH3]

Energy above the relaxed shape: 0.997 eV

atom x y z Fx Fy Fz
F1 -1.483 3.264 -1.140 0.271 1.120 0.181
C2 -1.773 2.167 -0.406 -2.464 -0.972 -3.825
F3 -2.796 2.451 0.404 -0.814 0.464 0.429
C4 -0.690 1.682 0.316 3.025 -4.647 -0.135
C5 -0.151 0.404 0.090 -0.465 5.246 2.465
C6 0.948 0.001 0.887 2.968 -3.517 0.394
C7 1.536 -1.305 0.745 -2.292 4.017 0.122
Si8 1.029 -2.591 -0.400 -1.441 -1.803 -1.265
H9 -2.093 1.440 -1.215 -0.068 0.412 1.189
H10 -0.266 2.270 1.043 0.847 1.366 1.647
H11 -0.559 -0.145 -0.663 -0.894 -1.842 -1.833
H12 1.467 0.690 1.617 -1.064 -0.637 -0.934
H13 2.341 -1.533 1.361 1.366 -0.172 1.137
H14 0.038 -3.635 0.172 0.625 0.871 -0.200
H15 0.414 -2.083 -1.671 0.043 0.082 0.470
H16 2.157 -3.396 -0.875 0.358 0.011 0.157